# Conformers, computed (isolated molecules, atoms numbered as in the SMILES, hydrogens last, from a machine-learned potential, ±0.1 kcal/mol)

## N#CC/C=C(/CCl)C1CC1

conformer	shape	energy above the lowest (kcal/mol)
1	C2-C3-C4-C5 110°; C4-C5-C6-Cl7 -115°; C4-C5-C8-C9 -50°	0.00
2	C2-C3-C4-C5 89°; C4-C5-C6-Cl7 -109°; C4-C5-C8-C9 178°	0.68
3	C2-C3-C4-C5 -127°; C4-C5-C6-Cl7 -115°; C4-C5-C8-C9 -53°	0.79
4	C2-C3-C4-C5 -54°; C4-C5-C6-Cl7 -115°; C4-C5-C8-C9 -58°	1.36
5	C2-C3-C4-C5 -110°; C4-C5-C6-Cl7 -103°; C4-C5-C8-C9 120°	1.49

## N#CC/C=C(\CCl)C1CC1

conformer	shape	energy above the lowest (kcal/mol)
1	C2-C3-C4-C5 -122°; C4-C5-C6-Cl7 -98°; C4-C5-C8-C9 -27°	0.00
2	C2-C3-C4-C5 84°; C4-C5-C6-Cl7 100°; C4-C5-C8-C9 94°	0.03
3	C2-C3-C4-C5 -107°; C4-C5-C6-Cl7 -88°; C4-C5-C8-C9 26°	0.15
4	C2-C3-C4-C5 137°; C4-C5-C6-Cl7 -87°; C4-C5-C8-C9 97°	0.54
5	C2-C3-C4-C5 135°; C4-C5-C6-Cl7 -106°; C4-C5-C8-C9 -27°	0.65

## N#CC/C=C(/N)C1CC1

conformer	shape	energy above the lowest (kcal/mol)
1	C2-C3-C4-C5 106°; C4-C5-N6-H13 -22°; C4-C5-C7-C8 -127°	0.00
2	C2-C3-C4-C5 -118°; C4-C5-N6-H13 14°; C4-C5-C7-C8 -51°	0.22
3	C2-C3-C4-C5 113°; C4-C5-N6-H13 18°; C4-C5-C7-C8 74°	0.23
4	C2-C3-C4-C5 -79°; C4-C5-N6-H13 150°; C4-C5-C7-C8 -132°	0.72
5	C2-C3-C4-C5 -102°; C4-C5-N6-H13 -144°; C4-C5-C7-C8 -44°	3.68

## N#CC/C=C(\N)C1CC1

conformer	shape	energy above the lowest (kcal/mol)
1	C2-C3-C4-C5 -59°; C4-C5-N6-H13 157°; C4-C5-C7-C8 -31°	0.00
2	C2-C3-C4-C5 -60°; C4-C5-N6-H13 33°; C4-C5-C7-C8 -142°	0.43
3	C2-C3-C4-C5 72°; C4-C5-N6-H13 10°; C4-C5-C7-C8 -28°	1.22

## N#CC/C=C(\OC(F)(F)F)C1CC1

conformer	shape	energy above the lowest (kcal/mol)
1	C2-C3-C4-C5 132°; C4-C5-O6-C7 -131°; C5-O6-C7-F8 48°; C4-C5-C11-C12 20°	0.00
2	C2-C3-C4-C5 123°; C4-C5-O6-C7 130°; C5-O6-C7-F8 75°; C4-C5-C11-C12 -90°	0.19
3	C2-C3-C4-C5 -130°; C4-C5-O6-C7 138°; C5-O6-C7-F8 78°; C4-C5-C11-C12 28°	0.71

## N#CC/C=C(\[SiH3])C1CC1

conformer	shape	energy above the lowest (kcal/mol)
1	C2-C3-C4-C5 -123°; C4-C5-C7-C8 -29°	0.00
2	C2-C3-C4-C5 123°; C4-C5-C7-C8 -100°	0.15